## Computed reaction enthalpies from bond strengths (gas phase, 298.15 K, bond dissociation enthalpies in kcal/mol, machine-learned potential, ±0.4 kcal/mol)

N=CCBr + S (hydrogen sulfide) → SCBr + C=N: ΔH 10.6 kcal/mol
  broken: C-C in N=CCBr 87.9, S-H in S (hydrogen sulfide) 90.9
  formed: C-S in SCBr 72.3, C-H in C=N 95.9

N=CCC1CCC1 + BrBr (bromine) → BrCC1CCC1 + N=CBr: ΔH -8.0 kcal/mol
  broken: C-C in N=CCC1CCC1 88.3, Br-Br in BrBr (bromine) 46.0
  formed: C-Br in BrCC1CCC1 71.0, C-Br in N=CBr 71.3